**Geometry and vibrations (calculated, gas phase, Å, at the energy minimum)**

NC[C@H]1N[C@H]2[C@@H](OC[C@@H]2S(N)(=O)=O)S1, C6H13N3O3S2

27
NC[C@H]1N[C@H]2[C@@H](OC[C@@H]2S(N)(=O)=O)S1
N 0.988 -2.609 1.040
H -0.833 1.893 1.624
O 1.048 2.377 0.946
O 2.825 -1.540 2.291
H -2.920 -0.865 -3.031
N -1.177 -0.209 -0.099
S -1.221 2.484 -0.665
H 0.806 -2.893 0.089
H -0.299 0.353 -2.561
H -1.783 -0.310 0.707
H 1.743 1.586 2.745
C -1.782 0.722 -1.059
C 1.722 1.336 1.686
S 2.024 -1.340 1.126
O 2.614 -1.114 -0.155
H -1.695 -1.621 -2.273
C 0.055 0.429 0.292
H -2.865 0.687 -0.959
N -1.913 -0.902 -2.951
H 0.349 -0.271 2.336
C -1.387 0.371 -2.489
H 1.299 -3.365 1.632
H -1.731 1.163 -3.155
C 0.927 0.012 1.456
H 2.740 1.272 1.309
C -0.235 1.857 0.703
H 0.701 0.498 -0.586

Vibrational wavenumbers, cm⁻¹: 42, 59, 65, 94, 123, 151, 189, 206, 229, 278, 283, 294, 326, 347, 389, 407, 436, 494, 511, 547, 566, 604, 616, 643, 747, 809, 828, 856, 870, 898, 920, 963, 974, 993, 1028, 1070, 1093, 1100, 1108, 1115, 1133, 1176, 1182, 1193, 1204, 1233, 1244, 1284, 1296, 1340, 1357, 1363, 1380, 1388, 1396, 1409, 1424, 1482, 1495, 1516, 1589, 1664, 2974, 3055, 3069, 3072, 3086, 3097, 3109, 3133, 3502, 3507, 3536, 3590, 3652
Zero-point energy: 5.914 eV
Entropy at 298.15 K (vibrations below 60 cm^-1 counted as 60): 499.1 J/(mol K)
Rotational constants (GHz): 0.861, 0.406, 0.308

NC[C@H]1N[C@@H]2C[C@H](C(N)=O)CC[C@@]2(Sc2nc(O)n[nH]2)O1, C11H18N6O3S

39
NC[C@H]1N[C@@H]2C[C@H](C(N)=O)CC[C@@]2(Sc2nc(O)n[nH]2)O1
H 0.793 2.028 -2.268
C -0.529 -2.605 0.737
H -1.501 2.523 -1.618
H 0.659 2.736 2.342
N -0.668 -3.847 0.292
H 1.593 -1.245 -0.393
H 1.574 0.943 3.678
H 0.591 -1.777 2.313
C -0.573 1.420 -0.022
O 0.267 -5.868 1.069
H 0.233 1.511 -5.706
C 0.762 -0.115 -2.047
H -2.306 1.199 0.997
N -1.433 1.698 1.121
H 0.289 2.093 0.058
H -0.269 -6.159 0.326
N 0.288 -2.587 1.799
O -1.523 0.752 -4.112
C 0.116 -4.542 1.153
N 0.929 1.614 4.073
O 0.288 0.176 1.673
C -0.426 1.175 -3.808
C 1.187 -0.250 -0.578
H -1.922 0.816 -1.611
S -1.346 -1.222 0.059
H -0.667 2.817 3.486
N 0.738 -3.843 2.078
H -1.379 0.534 2.874
C 0.061 2.143 3.036
H 1.963 0.478 -0.329
C -0.008 0.043 0.303
H 0.084 -0.930 -2.299
H 1.389 1.909 -4.482
N 0.465 1.618 -4.735
H 1.642 -0.221 -2.683
C 0.060 1.221 -2.369
C -1.113 1.523 -1.425
C -0.703 1.105 2.235
H 0.393 1.135 4.783

Vibrational wavenumbers, cm⁻¹: 21, 26, 42, 53, 60, 95, 120, 134, 160, 165, 180, 187, 211, 235, 259, 272, 294, 311, 338, 354, 364, 384, 404, 441, 459, 489, 491, 511, 537, 556, 574, 599, 611, 620, 685, 724, 733, 744, 758, 764, 798, 812, 854, 869, 874, 906, 938, 947, 968, 1007, 1016, 1019, 1044, 1068, 1090, 1096, 1116, 1126, 1139, 1147, 1150, 1164, 1190, 1200, 1223, 1224, 1241, 1271, 1287, 1290, 1306, 1335, 1341, 1355, 1359, 1369, 1382, 1389, 1393, 1404, 1427, 1432, 1464, 1485, 1487, 1492, 1497, 1508, 1526, 1627, 1628, 1666, 1769, 3007, 3015, 3038, 3050, 3052, 3059, 3060, 3095, 3104, 3109, 3110, 3507, 3510, 3596, 3608, 3634, 3749, 3836
Zero-point energy: 8.668 eV
Entropy at 298.15 K (vibrations below 60 cm^-1 counted as 60): 609.0 J/(mol K)
Rotational constants (GHz): 0.339, 0.217, 0.149